Calculated conformers (isolated molecules, atoms numbered as in the SMILES, hydrogens last, machine-learned potential, ±0.1 kcal/mol)

O=C(O)CC(=O)[C@@H]1CCC[C@H]1F

| conformer | shape | energy above the lowest (kcal/mol) |
| --- | --- | --- |
| 1 | O1-C2-O3-H13 174°; O1-C2-C4-C5 -158°; C2-C4-C5-O6 -25°; C4-C5-C7-C8 -78°; hydrogen bond O3-H···O6 1.76 Å | 0.00 |
| 2 | O1-C2-O3-H13 3°; O1-C2-C4-C5 -91°; C2-C4-C5-O6 -8°; C4-C5-C7-C8 -77° | 0.50 |
| 3 | O1-C2-O3-H13 -1°; O1-C2-C4-C5 2°; C2-C4-C5-O6 107°; C4-C5-C7-C8 -79° | 0.56 |
| 4 | O1-C2-O3-H13 0°; O1-C2-C4-C5 -23°; C2-C4-C5-O6 -71°; C4-C5-C7-C8 -71° | 0.95 |

O=C(O)CC(=O)[C@@H]1CCNC[C@H]1NC(=O)c1ccncn1

| conformer | shape | energy above the lowest (kcal/mol) |
| --- | --- | --- |
| 1 | O1-C2-O3-H22 -173°; O1-C2-C4-C5 155°; C2-C4-C5-O6 26°; C4-C5-C7-C8 66°; C11-C12-N13-C14 -128°; C5 on C7 equatorial; N13 on C12 equatorial; hydrogen bond O3-H···O6 1.75 Å | 0.00 |
| 2 | O1-C2-O3-H22 -3°; O1-C2-C4-C5 95°; C2-C4-C5-O6 4°; C4-C5-C7-C8 76°; C11-C12-N13-C14 -116°; C5 on C7 equatorial; N13 on C12 equatorial | 0.68 |
| 3 | O1-C2-O3-H22 -1°; O1-C2-C4-C5 -12°; C2-C4-C5-O6 -100°; C4-C5-C7-C8 -153°; C11-C12-N13-C14 -161°; C5 on C7 axial; N13 on C12 axial | 1.64 |
| 4 | O1-C2-O3-H22 -3°; O1-C2-C4-C5 89°; C2-C4-C5-O6 17°; C4-C5-C7-C8 -50°; C11-C12-N13-C14 43°; C5 on C7 axial; N13 on C12 axial; hydrogen bond N10-H···O15 2.06 Å; hydrogen bond N13-H···N21 2.12 Å | 4.91 |

O=C(O)CC(=O)N[C@@]1(C(F)(F)F)CC[C@@H]1O

| conformer | shape | energy above the lowest (kcal/mol) |
| --- | --- | --- |
| 1 | O1-C2-O3-H17 1°; O1-C2-C4-C5 20°; C2-C4-C5-O6 166°; C4-C5-N7-C8 -177°; C5-N7-C8-C9 90°; hydrogen bond N7-H···O1 1.93 Å; hydrogen bond O16-H···O6 2.15 Å | 0.00 |
| 2 | O1-C2-O3-H17 0°; O1-C2-C4-C5 -16°; C2-C4-C5-O6 -167°; C4-C5-N7-C8 -179°; C5-N7-C8-C9 89°; hydrogen bond N7-H···O1 1.92 Å; hydrogen bond O16-H···O6 2.14 Å | 0.00 |
| 3 | O1-C2-O3-H17 0°; O1-C2-C4-C5 -108°; C2-C4-C5-O6 140°; C4-C5-N7-C8 -176°; C5-N7-C8-C9 89°; hydrogen bond O16-H···O6 2.16 Å | 2.36 |
| 4 | O1-C2-O3-H17 171°; O1-C2-C4-C5 -129°; C2-C4-C5-O6 -68°; C4-C5-N7-C8 -12°; C5-N7-C8-C9 92°; hydrogen bond O3-H···O6 1.95 Å; hydrogen bond O16-H···O1 1.98 Å | 3.79 |
| 5 | O1-C2-O3-H17 1°; O1-C2-C4-C5 24°; C2-C4-C5-O6 161°; C4-C5-N7-C8 179°; C5-N7-C8-C9 -178°; hydrogen bond N7-H···O1 1.92 Å | 4.27 |